## Tautomeric equilibria, computed (isolated molecules, 298.15 K, machine-learned potential, ±3 kJ/mol)

tautomer A: tautomer B | ΔH (A to B) (kJ/mol) | ΔG (A to B) (kJ/mol) | B at equilibrium (%)
CSCC(=O)c1cccc(N)c1: CSC=C(O)c1cccc(N)c1 | 27.7 | 27.6 | <1
Nc1ccc(C=Cc2ccc(F)cc2)cc1: N=C1C=CC(=CCc2ccc(F)cc2)C=C1 | 87.7 | 89.5 | <1
CC(=O)CNC(=O)NCCc1ccccc1: CC(=O)CNC(O)=NCCc1ccccc1 | 75.3 | 71.3 | <1
CC(=O)CNC(=O)NCCc1ccccc1: CC(O)=CN=C(O)NCCc1ccccc1 | 96.3 | 99.6 | <1
CC(=O)CNC(=O)NCCc1ccccc1: C=C(O)CN=C(O)NCCc1ccccc1 | 120.0 | 125.9 | <1
CC(=O)CNC(=O)NCCc1ccccc1: CC(=O)CN=C(O)NCCc1ccccc1 | 66.2 | 70.8 | <1
CC(C)(C)C(NC(=O)c1ccccc1)[N+](=O)[O-]: CC(C)(C)C(NC(=O)c1ccccc1)=[N+]([O-])O | 69.4 | 70.8 | <1
CC(C)(C)C(NC(=O)c1ccccc1)[N+](=O)[O-]: CC(C)(C)C(N=C(O)c1ccccc1)=[N+]([O-])O | 77.3 | 80.9 | <1
CC(C)(C)C(NC(=O)c1ccccc1)[N+](=O)[O-]: CC(C)(C)C(N=C(O)c1ccccc1)[N+](=O)[O-] | 52.6 | 55.3 | <1
Cc1ccc(C(=O)O)cc1: C=C1C=CC(C(=O)O)C=C1 | 133.7 | 135.9 | <1
Cc1ccc(C(=O)O)cc1: C=c1ccc(=C(O)O)cc1 | 183.4 | 184.5 | <1
COC(=O)COC(=O)c1cccc(O)c1: COC(O)=COC(=O)C1=CC=CC(=O)C1 | 190.2 | 184.9 | <1
COC(=O)COC(=O)c1cccc(O)c1: COC(O)=COC(=O)c1cccc(O)c1 | 114.7 | 112.9 | <1
COC(=O)COC(=O)c1cccc(O)c1: COC(=O)COC(=O)C1=CC=CC(=O)C1 | 75.5 | 72.1 | <1
C=CC(CC)OC(=O)CCC: C=CC(CC)OC(O)=CCC | 109.4 | 107.8 | <1
CC(=O)OCCC1CC1: C=C(O)OCCC1CC1 | 106.9 | 109.2 | <1
CC(=O)Oc1cccc2cc([N+](=O)[O-])[nH]c12: C=C(O)Oc1cccc2cc([N+](=O)[O-])[nH]c12 | 99.4 | 101.9 | <1
CC(=O)C=C(O)OC(C)=O: C=C(O)C=C(O)OC(=C)O | 187.8 | 190.8 | <1
CC(=O)C=C(O)OC(C)=O: C=C(O)C=C(O)OC(C)=O | 81.1 | 81.6 | <1
NCCOC(=O)NC[N+](=O)[O-]: NCCOC(=O)NC=[N+]([O-])O | 55.9 | 51.7 | <1
NCCOC(=O)NC[N+](=O)[O-]: NCCOC(O)=NC[N+](=O)[O-] | 79.7 | 82.2 | <1
NCCOC(=O)NC[N+](=O)[O-]: NCCOC(O)=NC=[N+]([O-])O | 93.4 | 96.2 | <1